**Vibrations of COc1ccc(BCC(=O)O)cc1, C9H11BO3, calculated (gas phase, harmonic)**

Harmonic vibrations (cm^-1): 4, 36, 64, 75, 115, 162, 168, 237, 253, 311, 348, 395, 423, 439, 522, 544, 586, 607, 617, 641, 713, 739, 784, 830, 844, 847, 907, 946, 966, 978, 993, 1028, 1076, 1095, 1111, 1138, 1182, 1197, 1208, 1215, 1235, 1295, 1324, 1341, 1344, 1371, 1441, 1444, 1481, 1508, 1517, 1552, 1608, 1647, 1815, 2605, 3030, 3048, 3101, 3105, 3165, 3174, 3179, 3206, 3222, 3776
Zero-point energy: 5.138 eV
Entropy at 298.15 K (vibrations below 60 cm^-1 counted as 60): 472.0 J/(mol K)
Rotational constants (GHz): 3.211, 0.263, 0.254